**Computed reaction enthalpies from bond strengths (isolated molecules, 298.15 K, bond dissociation enthalpies in kJ/mol, ±1.9 kJ/mol)**

CN(CCO)[N+](=O)[O-] + hydrogen ([H][H]) -> CCN(C)[N+](=O)[O-] + water (O): ΔH -92 kJ/mol
  broken: C-O in CN(CCO)[N+](=O)[O-] 399, H-H in hydrogen ([H][H]) 435
  formed: C-H in CCN(C)[N+](=O)[O-] 430, O-H in water (O) 496

CN(CCl)[N+](=O)[O-] + ammonia (N) -> CN(C(N)Cl)[N+](=O)[O-] + hydrogen ([H][H]): ΔH 57 kJ/mol
  broken: C-H in CN(CCl)[N+](=O)[O-] 404, N-H in ammonia (N) 449
  formed: C-N in CN(C(N)Cl)[N+](=O)[O-] 361, H-H in hydrogen ([H][H]) 435